Computed forces (±0.009 eV/Å), one bond to hydrogen stretched or pressed. Atoms in the order of the SMILES, hydrogens last

molecule                                     bond    relaxed length (Å)  length (Å)  force on H, away from its neighbour (eV/Å)  energy above the relaxed shape (eV)
C=C/C=C(\C(C)=O)C(=O)c1ccc([N+](=O)[O-])cc1  C3–H22  1.086               1.411       -4.629                                      1.015